Calculated electron affinities of radicals (gas phase, 298.15 K, ±0.6 kcal/mol):

| radical | anion | electron affinity (kcal/mol) |
| --- | --- | --- |
| CSC1=C[N]c2cc(C(N)=O)ccc21 | CSc1c[n-]c2cc(C(N)=O)ccc12 | 64.0 |
| CSc1c[nH]c2cc(C([NH])=O)ccc12 | CSc1c[nH]c2cc(C([NH-])=O)ccc12 | 70.2 |
| [NH]COCC(N)=O | [NH-]COCC(N)=O | 47.9 |
| NCO[CH]C(N)=O | NCO[CH-]C(N)=O | 27.6 |
| [NH]C(=O)COCN | [NH-]C(=O)COCN | 74.2 |
| C=CC([N]C(C)=O)OC=N | C=CC([N-]C(C)=O)OC=N | 77.0 |
| [CH2]C(=O)NC(C=C)OC=N | C=CC(NC([CH2-])=O)OC=N | 48.2 |
| [CH2]C(=O)OCNC(=O)NCc1ccccc1 | [CH2-]C(=O)OCNC(=O)NCc1ccccc1 | 58.9 |
| CC(=O)OC[N]C(=O)NCc1ccccc1 | CC(=O)OC[N-]C(=O)NCc1ccccc1 | 68.8 |
| CC(=O)OCNC(=O)[N]Cc1ccccc1 | CC(=O)OCNC(=O)[N-]Cc1ccccc1 | 66.7 |
| C=CCC([O])C(O)Cc1ccccc1 | C=CCC([O-])C(O)Cc1ccccc1 | 64.7 |
| C=CCC(O)C([O])Cc1ccccc1 | C=CCC(O)C([O-])Cc1ccccc1 | 65.2 |
| COC([N]C(=O)c1ccccc1)OC(C)=O | COC([N-]C(=O)c1ccccc1)OC(C)=O | 82.9 |
| [CH2]C(=O)OC(NC(=O)c1ccccc1)OC | [CH2-]C(=O)OC(NC(=O)c1ccccc1)OC | 57.4 |
| [CH2]C(=O)OCCCCS | [CH2-]C(=O)OCCCCS | 47.5 |
| CC(=O)OCCCC[S] | CC(=O)OCCCC[S-] | 50.7 |